Enthalpies of isomers (calculated, gas phase, 298.15 K)

C4H7N5O2 (±0.2 kcal/mol)

isomer	ΔH relative to the lowest isomer listed (kcal/mol)
O/N=C\COCc1nn[nH]n1	0.0
O/N=C/COCc1nn[nH]n1	0.2

C20H30N2 (±0.9 kcal/mol)

isomer	ΔH relative to the lowest isomer listed (kcal/mol)
c1ccc2c(c1)C[C@@H](NC[C@@]13CCCC[C@@H]1CCC3)CCN2	0.9
CCN1CC[C@@]23CCCCN[C@@H]2[C@H](Cc2ccccc2)C[C@@H]13	7.8
c1cc2c(cn1)N[C@@H](CCCC1CCCC1)[C@@H]1CCC[C@H]1C2	0.0
c1ccc(NCN2CCC[C@@H]3CCC[C@H]4CCC[C@@H]4[C@H]32)cc1	8.0
CN(c1ccncc1)[C@@H]1C[C@@H]2CCCC[C@@]23CCCCC[C@@H]13	3.9

C11H19NO2S2 (±0.3 kcal/mol)

isomer	ΔH relative to the lowest isomer listed (kcal/mol)
O=S(=O)(N[C@@H]1[C@@H]2CCCS[C@@H]21)C1CCCC1	0.0
O=S(=O)(N[C@@H]1[C@H]2CCCS[C@H]21)C1CCCC1	0.1

C12H11ClN4O2 (±0.3 kcal/mol)

isomer	ΔH relative to the lowest isomer listed (kcal/mol)
C=C[C@@H](C=O)N[C@@H]1c2cncnc2[C@@H](Cl)O[C@H]1C#N	2.5
C=C[C@@H](C=O)N[C@@H]1c2cncnc2[C@H](Cl)O[C@@H]1C#N	2.6
C=C[C@@H](C=O)N[C@H]1c2cncnc2[C@@H](Cl)O[C@@H]1C#N	0.7
C=C[C@@H](C=O)N[C@@H]1c2cncnc2[C@H](Cl)O[C@H]1C#N	0.0

C13H25N3O4S (±0.9 kcal/mol)

isomer	ΔH relative to the lowest isomer listed (kcal/mol)
OCC[C@@H]1CCO[C@@H](SCN2CNC[C@H](C/C=N\O)C2)O1	60.7
CCN[C@@]1(CN)C[C@@H]1NS(=O)(=O)[C@H]1C[C@H]2CCCO[C@H]2O1	36.1
CS[C@@H](CC(C)C)[C@@]12OCC[C@@H]1O[C@H](O)[C@@H]2NN/C=N/O	62.5
CN(C)[C@@]12CCCOCC[C@@H]1[C@@H](/C=N/O)[C@@H](S(N)(=O)=O)C2	58.0
COC(=O)[C@@H]1CCN[C@@H]1N[C@H]1CCCC[C@H]1S(=O)(=O)CN	0.0

C11H19N3O4S (±0.8 kcal/mol)

isomer	ΔH relative to the lowest isomer listed (kcal/mol)
CS(=O)(=O)[C@@H](CC1CCCCC1)Oc1nonc1N	68.7
NC(=O)[C@@H]1CNCC[C@H]1S(=O)(=O)C1(C(N)=O)CCC1	0.0
CC(C)(C)[C@@H]1CC[C@@](C)(NS(=O)(=O)c2nnco2)O1	37.6
CC(C)(C)c1noc(S(=O)(=O)[C@@H]2C[C@@H](N)CCO2)n1	53.7

C12H16N2O (±0.2 kcal/mol)

isomer	ΔH relative to the lowest isomer listed (kcal/mol)
CC(=O)N/C=C/c1cccc(N(C)C)c1	0.2
CC(=O)N/C=C\c1cccc(N(C)C)c1	0.0

C10H16O2 (±0.2 kcal/mol)

isomer	ΔH relative to the lowest isomer listed (kcal/mol)
O=C(/C=C\CCO)CC1CCC1	0.0
O=C(/C=C/CCO)CC1CCC1	0.2